Acidities, calculated (gas phase, 298.15 K, ±0.019 eV)

**NNc1cocn1**

ion formed,atom,deprotonation enthalpy (eV)
N[N-]c1cocn1,N,15.883
[NH-]Nc1cocn1,N,16.576

**NNc1conn1**

ion formed,atom,deprotonation enthalpy (eV)
N[N-]c1conn1,N,15.519
[NH-]Nc1conn1,N,16.229